Bond dissociation enthalpies (calculated, isolated molecules, 298.15 K, some bonds left out, ±0.5 kcal/mol)

OB(OC(F)F)C1CC(Cl)C1

| bond | radicals formed | bond dissociation enthalpy (kcal/mol) |
| --- | --- | --- |
| B-O | [OH] (hydroxyl radical) + FC(F)O[B]C1CC(Cl)C1 | 149.7 |
| B-O | O[B]C1CC(Cl)C1 + [O]C(F)F | 143.3 |
| C-F | OB(O[CH]F)C1CC(Cl)C1 + [F] (fluorine atom) | 125.0 |
| O-H | [O]B(OC(F)F)C1CC(Cl)C1 + [H] (hydrogen atom) | 114.0 |
| C-O | [O]B(O)C1CC(Cl)C1 + F[CH]F | 105.5 |
| C-B | O[B]OC(F)F + ClC1C[CH]C1 | 104.5 |
| C-H | OB(O[C](F)F)C1CC(Cl)C1 + [H] (hydrogen atom) | 104.2 |
| C-H | OB(OC(F)F)C1C[C](Cl)C1 + [H] (hydrogen atom) | 97.9 |
| C-H | OB(OC(F)F)C1[CH]C(Cl)C1 + [H] (hydrogen atom) | 97.6 |
| C-H | OB(OC(F)F)[C]1CC(Cl)C1 + [H] (hydrogen atom) | 92.4 |
| C-Cl | OB(OC(F)F)C1C[CH]C1 + [Cl] (chlorine atom) | 86.9 |

CCC1CCCC1SC

| bond | radicals formed | bond dissociation enthalpy (kcal/mol) |
| --- | --- | --- |
| C-H | [CH2]CC1CCCC1SC + [H] (hydrogen atom) | 101.2 |
| C-H | C[CH]C1CCCC1SC + [H] (hydrogen atom) | 99.2 |
| C-H | CCC1[CH]CCC1SC + [H] (hydrogen atom) | 97.0 |
| C-H | CCC1C[CH]CC1SC + [H] (hydrogen atom) | 96.6 |
| C-H | CCC1CC[CH]C1SC + [H] (hydrogen atom) | 96.5 |
| C-H | CC[C]1CCCC1SC + [H] (hydrogen atom) | 93.8 |
| C-H | [CH2]SC1CCCC1CC + [H] (hydrogen atom) | 93.3 |
| C-H | CCC1CCC[C]1SC + [H] (hydrogen atom) | 90.8 |
| C-C | [CH3] (methyl radical) + [CH2]C1CCCC1SC | 90.1 |
| C-C | [CH2]C (ethyl radical) + CSC1[CH]CCC1 | 85.7 |
| C-S | CCC1CCCC1[S] + [CH3] (methyl radical) | 73.7 |
| C-S | CCC1[CH]CCC1 + C[S] | 70.7 |

CS(=O)COCOCc1ccncc1

| bond | radicals formed | bond dissociation enthalpy (kcal/mol) |
| --- | --- | --- |
| C-H | CS(=O)COCOCc1[c]cncc1 + [H] (hydrogen atom) | 114.1 |
| C-H | CS(=O)COCOCc1c[c]ncc1 + [H] (hydrogen atom) | 107.2 |
| C-H | [CH2]S(=O)COCOCc1ccncc1 + [H] (hydrogen atom) | 101.3 |
| C-C | [CH2]OCOCS(C)=O + [c]1ccncc1 | 100.4 |
| C-H | CS(=O)CO[CH]OCc1ccncc1 + [H] (hydrogen atom) | 96.8 |
| C-H | CS(=O)[CH]OCOCc1ccncc1 + [H] (hydrogen atom) | 94.3 |
| C-O | [CH2]OCS(C)=O + [O]Cc1ccncc1 | 90.3 |
| C-H | CS(=O)COCO[CH]c1ccncc1 + [H] (hydrogen atom) | 86.0 |
| C-O | [CH2]S(C)=O + [O]COCc1ccncc1 | 83.7 |
| C-O | CS(=O)COC[O] + [CH2]c1ccncc1 | 71.6 |
| C-S | [CH3] (methyl radical) + O=[S]COCOCc1ccncc1 | 55.9 |
| C-S | C[S]=O + [CH2]OCOCc1ccncc1 | 50.5 |

C=C(O)CC(C)C

| bond | radicals formed | bond dissociation enthalpy (kcal/mol) |
| --- | --- | --- |
| C-H | [CH]=C(O)CC(C)C + [H] (hydrogen atom) | 113.3 |
| C-O | C=[C]CC(C)C + [OH] (hydroxyl radical) | 109.6 |
| C-C | C=[C]O + [CH2]C(C)C | 102.3 |
| C-H | [CH2]C(C)CC(=C)O + [H] (hydrogen atom) | 101.7 |
| C-H | C=C(O)C[C](C)C + [H] (hydrogen atom) | 97.3 |
| C-H | C=C(O)[CH]C(C)C + [H] (hydrogen atom) | 89.3 |
| C-C | C=C(O)C[CH]C + [CH3] (methyl radical) | 89.3 |
| O-H | C=C([O])CC(C)C + [H] (hydrogen atom) | 85.2 |
| C-C | [CH2]C(=C)O + C[CH]C (isopropyl radical) | 76.2 |

CC#Cc1cccc(-c2ccc([N+](=O)[O-])cc2)c1

| bond | radicals formed | bond dissociation enthalpy (kcal/mol) |
| --- | --- | --- |
| C-C | [C]#CC + O=[N+]([O-])c1ccc(-c2c[c]ccc2)cc1 | 139.7 |
| C-C | [CH3] (methyl radical) + [C]#Cc1cccc(-c2ccc([N+](=O)[O-])cc2)c1 | 124.3 |
| C-C | CC#Cc1c[c]ccc1 + O=[N+]([O-])c1cc[c]cc1 | 119.0 |
| C-H | CC#Cc1cccc(-c2c[c]c([N+](=O)[O-])cc2)c1 + [H] (hydrogen atom) | 115.5 |
| C-H | CC#Cc1[c]ccc(-c2ccc([N+](=O)[O-])cc2)c1 + [H] (hydrogen atom) | 114.3 |
| C-H | CC#Cc1[c]c(-c2ccc([N+](=O)[O-])cc2)ccc1 + [H] (hydrogen atom) | 113.8 |
| C-H | CC#Cc1cccc(-c2[c]cc([N+](=O)[O-])cc2)c1 + [H] (hydrogen atom) | 113.3 |
| C-H | CC#Cc1c[c]cc(-c2ccc([N+](=O)[O-])cc2)c1 + [H] (hydrogen atom) | 113.0 |
| C-H | CC#Cc1cc[c]c(-c2ccc([N+](=O)[O-])cc2)c1 + [H] (hydrogen atom) | 112.9 |
| C-H | [CH2]C#Cc1cccc(-c2ccc([N+](=O)[O-])cc2)c1 + [H] (hydrogen atom) | 88.6 |
| C-N | CC#Cc1cccc(-c2cc[c]cc2)c1 + O=[N+][O-] | 74.1 |

O=C(O)C1CCCC1O

| bond | radicals formed | bond dissociation enthalpy (kcal/mol) |
| --- | --- | --- |
| O-H | [O]C(=O)C1CCCC1O + [H] (hydrogen atom) | 110.5 |
| C-O | O=[C]C1CCCC1O + [OH] (hydroxyl radical) | 110.4 |
| O-H | [O]C1CCCC1C(=O)O + [H] (hydrogen atom) | 107.1 |
| C-H | O=C(O)C1CC[CH]C1O + [H] (hydrogen atom) | 98.7 |
| C-H | O=C(O)C1[CH]CCC1O + [H] (hydrogen atom) | 97.4 |
| C-H | O=C(O)C1C[CH]CC1O + [H] (hydrogen atom) | 97.0 |
| C-O | O=C(O)C1[CH]CCC1 + [OH] (hydroxyl radical) | 95.4 |
| C-H | O=C(O)C1CCC[C]1O + [H] (hydrogen atom) | 93.6 |
| C-C | O=[C]O + OC1[CH]CCC1 | 91.9 |
| C-H | O=C(O)[C]1CCCC1O + [H] (hydrogen atom) | 89.9 |

CC(=O)N=Cc1ccc(C)cc1

| bond | radicals formed | bond dissociation enthalpy (kcal/mol) |
| --- | --- | --- |
| C-H | CC(=O)N=Cc1[c]cc(C)cc1 + [H] (hydrogen atom) | 113.2 |
| C-H | CC(=O)N=Cc1c[c]c(C)cc1 + [H] (hydrogen atom) | 112.6 |
| C-C | [CH]=NC(C)=O + Cc1cc[c]cc1 | 108.8 |
| C-C | CC(=O)N=Cc1cc[c]cc1 + [CH3] (methyl radical) | 103.8 |
| C-H | CC(=O)N=[C]c1ccc(C)cc1 + [H] (hydrogen atom) | 99.5 |
| C-H | [CH2]C(=O)N=Cc1ccc(C)cc1 + [H] (hydrogen atom) | 96.7 |
| C-H | [CH2]c1ccc(C=NC(C)=O)cc1 + [H] (hydrogen atom) | 88.3 |
| C-N | C[C]=O (acetyl radical) + Cc1ccc(C=[N])cc1 | 78.5 |
| C-C | [CH3] (methyl radical) + Cc1ccc(C=N[C]=O)cc1 | 67.1 |

C#CC1CC(C(=O)O)OC1=O

| bond | radicals formed | bond dissociation enthalpy (kcal/mol) |
| --- | --- | --- |
| C-H | [C]#CC1CC(C(=O)O)OC1=O + [H] (hydrogen atom) | 134.0 |
| C-C | [C]#C + O=C1[CH]CC(C(=O)O)O1 | 116.8 |
| O-H | C#CC1CC(C([O])=O)OC1=O + [H] (hydrogen atom) | 111.5 |
| C-O | C#CC1CC([C]=O)OC1=O + [OH] (hydroxyl radical) | 109.7 |
| C-H | C#CC1[CH]C(C(=O)O)OC1=O + [H] (hydrogen atom) | 101.2 |
| C-H | C#CC1C[C](C(=O)O)OC1=O + [H] (hydrogen atom) | 89.1 |
| C-C | C#CC1C[CH]OC1=O + O=[C]O | 87.5 |
| C-H | C#C[C]1CC(C(=O)O)OC1=O + [H] (hydrogen atom) | 84.2 |